Calculated bond strengths (isolated molecules, 298.15 K, ±0.02 eV)

**CSc1c[nH]c2cc(C#N)ccc12**

bond,radicals formed,bond dissociation enthalpy (eV)
C-C,CSc1c[nH]c2c[c]ccc12 + [C]#N,5.853
C-H,CSc1[c][nH]c2cc(C#N)ccc12 + hydrogen atom ([H]),5.215
C-H,CSc1c[nH]c2[c]c(C#N)ccc12 + hydrogen atom ([H]),4.995
C-H,CSc1c[nH]c2cc(C#N)[c]cc12 + hydrogen atom ([H]),4.978
C-H,CSc1c[nH]c2cc(C#N)c[c]c12 + hydrogen atom ([H]),4.958
C-H,[CH2]Sc1c[nH]c2cc(C#N)ccc12 + hydrogen atom ([H]),4.103
C-S,C[S] + N#Cc1ccc2[c]c[nH]c2c1,4.083
N-H,CSC1=C[N]c2cc(C#N)ccc21 + hydrogen atom ([H]),3.735
C-S,methyl radical ([CH3]) + N#Cc1ccc2c([S])c[nH]c2c1,2.723

**CSc1c[nH]c2cc(C(C)=O)ccc12**

bond,radicals formed,bond dissociation enthalpy (eV)
C-H,CSc1[c][nH]c2cc(C(C)=O)ccc12 + hydrogen atom ([H]),5.202
C-H,CSc1c[nH]c2cc(C(C)=O)c[c]c12 + hydrogen atom ([H]),4.940
C-H,CSc1c[nH]c2[c]c(C(C)=O)ccc12 + hydrogen atom ([H]),4.904
C-H,CSc1c[nH]c2cc(C(C)=O)[c]cc12 + hydrogen atom ([H]),4.865
C-C,CSc1c[nH]c2c[c]ccc12 + acetyl radical (C[C]=O),4.308
C-H,[CH2]C(=O)c1ccc2c(SC)c[nH]c2c1 + hydrogen atom ([H]),4.194
C-H,[CH2]Sc1c[nH]c2cc(C(C)=O)ccc12 + hydrogen atom ([H]),4.097
C-S,C[S] + CC(=O)c1ccc2[c]c[nH]c2c1,4.081
N-H,CSC1=C[N]c2cc(C(C)=O)ccc21 + hydrogen atom ([H]),3.735
C-C,CSc1c[nH]c2cc([C]=O)ccc12 + methyl radical ([CH3]),3.674
C-S,methyl radical ([CH3]) + CC(=O)c1ccc2c([S])c[nH]c2c1,2.692

**CSc1c[nH]c2cc(C(C)C)ccc12**

bond,radicals formed,bond dissociation enthalpy (eV)
C-H,CSc1[c][nH]c2cc(C(C)C)ccc12 + hydrogen atom ([H]),5.063
C-H,CSc1c[nH]c2cc(C(C)C)c[c]c12 + hydrogen atom ([H]),4.918
C-H,CSc1c[nH]c2[c]c(C(C)C)ccc12 + hydrogen atom ([H]),4.902
C-H,CSc1c[nH]c2cc(C(C)C)[c]cc12 + hydrogen atom ([H]),4.870
C-H,[CH2]C(C)c1ccc2c(SC)c[nH]c2c1 + hydrogen atom ([H]),4.401
C-C,CSc1c[nH]c2c[c]ccc12 + isopropyl radical (C[CH]C),4.373
C-H,[CH2]Sc1c[nH]c2cc(C(C)C)ccc12 + hydrogen atom ([H]),4.088
C-S,C[S] + CC(C)c1ccc2[c]c[nH]c2c1,4.079
C-H,CSc1c[nH]c2cc([C](C)C)ccc12 + hydrogen atom ([H]),3.747
N-H,CSC1=C[N]c2cc(C(C)C)ccc21 + hydrogen atom ([H]),3.687
C-C,C[CH]c1ccc2c(SC)c[nH]c2c1 + methyl radical ([CH3]),3.304
C-S,methyl radical ([CH3]) + CC(C)c1ccc2c([S])c[nH]c2c1,2.662

**CSc1c[nH]c2cc(C(F)(F)F)ccc12**

bond,radicals formed,bond dissociation enthalpy (eV)
C-F,CSc1c[nH]c2cc([C](F)F)ccc12 + fluorine atom ([F]),5.190
C-H,CSc1[c][nH]c2cc(C(F)(F)F)ccc12 + hydrogen atom ([H]),5.127
C-H,CSc1c[nH]c2[c]c(C(F)(F)F)ccc12 + hydrogen atom ([H]),4.986
C-H,CSc1c[nH]c2cc(C(F)(F)F)[c]cc12 + hydrogen atom ([H]),4.961
C-H,CSc1c[nH]c2cc(C(F)(F)F)c[c]c12 + hydrogen atom ([H]),4.956
C-C,CSc1c[nH]c2c[c]ccc12 + F[C](F)F,4.842
C-H,[CH2]Sc1c[nH]c2cc(C(F)(F)F)ccc12 + hydrogen atom ([H]),4.100
C-S,C[S] + FC(F)(F)c1ccc2[c]c[nH]c2c1,4.081
N-H,CSC1=C[N]c2cc(C(F)(F)F)ccc21 + hydrogen atom ([H]),3.746
C-S,methyl radical ([CH3]) + FC(F)(F)c1ccc2c([S])c[nH]c2c1,2.713

**CSc1c[nH]c2cc(C)ccc12**

bond,radicals formed,bond dissociation enthalpy (eV)
C-H,CSc1[c][nH]c2cc(C)ccc12 + hydrogen atom ([H]),5.067
C-H,CSc1c[nH]c2cc(C)c[c]c12 + hydrogen atom ([H]),4.923
C-H,CSc1c[nH]c2[c]c(C)ccc12 + hydrogen atom ([H]),4.919
C-H,CSc1c[nH]c2cc(C)[c]cc12 + hydrogen atom ([H]),4.894
C-C,CSc1c[nH]c2c[c]ccc12 + methyl radical ([CH3]),4.479
C-H,[CH2]Sc1c[nH]c2cc(C)ccc12 + hydrogen atom ([H]),4.090
C-S,C[S] + Cc1ccc2[c]c[nH]c2c1,4.079
C-H,[CH2]c1ccc2c(SC)c[nH]c2c1 + hydrogen atom ([H]),3.850
N-H,CSC1=C[N]c2cc(C)ccc21 + hydrogen atom ([H]),3.692
C-S,methyl radical ([CH3]) + Cc1ccc2c([S])c[nH]c2c1,2.662

**CSc1c[nH]c2cc(C3CC3)ccc12**

bond,radicals formed,bond dissociation enthalpy (eV)
C-H,CSc1[c][nH]c2cc(C3CC3)ccc12 + hydrogen atom ([H]),5.096
C-H,CSc1c[nH]c2cc(C3CC3)c[c]c12 + hydrogen atom ([H]),4.921
C-H,CSc1c[nH]c2[c]c(C3CC3)ccc12 + hydrogen atom ([H]),4.910
C-C,CSc1c[nH]c2c[c]ccc12 + [CH]1CC1,4.881
C-H,CSc1c[nH]c2cc(C3CC3)[c]cc12 + hydrogen atom ([H]),4.872
C-H,CSc1c[nH]c2cc(C3[CH]C3)ccc12 + hydrogen atom ([H]),4.683
C-H,CSc1c[nH]c2cc([C]3CC3)ccc12 + hydrogen atom ([H]),4.199
C-H,[CH2]Sc1c[nH]c2cc(C3CC3)ccc12 + hydrogen atom ([H]),4.087
C-S,C[S] + [c]1c[nH]c2cc(C3CC3)ccc12,4.080
N-H,CSC1=C[N]c2cc(C3CC3)ccc21 + hydrogen atom ([H]),3.671
C-S,methyl radical ([CH3]) + [S]c1c[nH]c2cc(C3CC3)ccc12,2.658

**CSc1c[nH]c2cc(C=O)ccc12**

bond,radicals formed,bond dissociation enthalpy (eV)
C-H,CSc1[c][nH]c2cc(C=O)ccc12 + hydrogen atom ([H]),5.105
C-H,CSc1c[nH]c2[c]c(C=O)ccc12 + hydrogen atom ([H]),4.965
C-H,CSc1c[nH]c2cc(C=O)c[c]c12 + hydrogen atom ([H]),4.947
C-H,CSc1c[nH]c2cc(C=O)[c]cc12 + hydrogen atom ([H]),4.932
C-C,CSc1c[nH]c2c[c]ccc12 + formyl radical ([CH]=O),4.369
C-H,[CH2]Sc1c[nH]c2cc(C=O)ccc12 + hydrogen atom ([H]),4.100
C-S,C[S] + O=Cc1ccc2[c]c[nH]c2c1,4.082
C-H,CSc1c[nH]c2cc([C]=O)ccc12 + hydrogen atom ([H]),3.942
N-H,CSC1=C[N]c2cc(C=O)ccc21 + hydrogen atom ([H]),3.742
C-S,methyl radical ([CH3]) + O=Cc1ccc2c([S])c[nH]c2c1,2.704

**CSc1c[nH]c2cc(CO)ccc12**

bond,radicals formed,bond dissociation enthalpy (eV)
C-H,CSc1[c][nH]c2cc(CO)ccc12 + hydrogen atom ([H]),5.191
C-H,CSc1c[nH]c2[c]c(CO)ccc12 + hydrogen atom ([H]),4.941
C-H,CSc1c[nH]c2cc(CO)c[c]c12 + hydrogen atom ([H]),4.918
C-H,CSc1c[nH]c2cc(CO)[c]cc12 + hydrogen atom ([H]),4.903
O-H,CSc1c[nH]c2cc(C[O])ccc12 + hydrogen atom ([H]),4.521
C-C,CSc1c[nH]c2c[c]ccc12 + [CH2]O,4.308
C-H,[CH2]Sc1c[nH]c2cc(CO)ccc12 + hydrogen atom ([H]),4.092
C-S,C[S] + OCc1ccc2[c]c[nH]c2c1,4.070
N-H,CSC1=C[N]c2cc(CO)ccc21 + hydrogen atom ([H]),3.700
C-H,CSc1c[nH]c2cc([CH]O)ccc12 + hydrogen atom ([H]),3.580
C-O,[CH2]c1ccc2c(SC)c[nH]c2c1 + hydroxyl radical ([OH]),3.498
C-S,methyl radical ([CH3]) + OCc1ccc2c([S])c[nH]c2c1,2.660